Conformers of CC(=O)c1cc(F)c(C(=O)c2cccc(CN)c2)cc1CO (calculated, isolated molecules, atoms numbered as in the SMILES, hydrogens last, ±0.4 kJ/mol)

{"conformer": "1", "shape": "C1-C2-C4-C5 -23°; C6-C8-C9-O10 131°; C8-C9-C11-C12 -17°; C14-C15-C16-N17 -43°; C15-C16-N17-H32 -67°; hydrogen bond O22-H···O3 1.99 Å", "delta_e_kj_per_mol": 0.00}
{"conformer": "2", "shape": "C1-C2-C4-C5 -22°; C6-C8-C9-O10 -133°; C8-C9-C11-C12 17°; C14-C15-C16-N17 43°; C15-C16-N17-H32 68°; hydrogen bond O22-H···O3 1.98 Å", "delta_e_kj_per_mol": 1.74}
{"conformer": "3", "shape": "C1-C2-C4-C5 -23°; C6-C8-C9-O10 49°; C8-C9-C11-C12 17°; C14-C15-C16-N17 40°; C15-C16-N17-H32 68°; hydrogen bond O22-H···O3 1.98 Å", "delta_e_kj_per_mol": 2.36}
{"conformer": "4", "shape": "C1-C2-C4-C5 -22°; C6-C8-C9-O10 50°; C8-C9-C11-C12 -167°; C14-C15-C16-N17 -39°; C15-C16-N17-H32 -68°; hydrogen bond O22-H···O3 1.98 Å", "delta_e_kj_per_mol": 2.47}
{"conformer": "5", "shape": "C1-C2-C4-C5 -24°; C6-C8-C9-O10 48°; C8-C9-C11-C12 -161°; C14-C15-C16-N17 105°; C15-C16-N17-H32 64°; hydrogen bond O22-H···O3 2.01 Å", "delta_e_kj_per_mol": 2.86}